## Enthalpies of isomers (calculated, isolated molecules, 298.15 K)

### C7H12 (±0.17 kcal/mol)

isomer: ΔH relative to the lowest isomer listed (kcal/mol)
C1CC[C@H]2C[C@H]2C1: 0.0
C1CC[C@@H]2C[C@H]2C1: 28.9

### C13H19NO2 (±0.3 kcal/mol)

C#C[C@@H]1CCCC[C@H]2CCN(C(=O)O)C[C@H]21: 0.0
C#C[C@@H]1CCCC[C@@H]2CCN(C(=O)O)C[C@H]21: 0.1
C#C[C@@H]1CCCC[C@H]2CCN(C(=O)O)C[C@@H]21: 0.5
C#C[C@@H]1CCCC[C@@H]2CCN(C(=O)O)C[C@@H]21: 1.9

### C17H15N5O2 (±0.3 kcal/mol)

CCOc1ccnnc1/N=N/c1nccc2cccc(C(C)=O)c12: 0.0
CCOc1ccnnc1/N=N\c1nccc2cccc(C(C)=O)c12: 4.9

### C3H7BBrClO2 (±0.4 kcal/mol)

OB(O)C[C@@H](Br)CCl: 0.0
OB(O)[C@@H](Br)CCCl: 0.0

### C10H8N2O (±0.2 kcal/mol)

N#C/C=C\c1cccc(C(N)=O)c1: 0.0
N#C/C=C/c1cccc(C(N)=O)c1: 1.0

### C12H14N4O2 (±0.3 kcal/mol)

C(#C[C@@H]1CCN[C@@H]2COCO[C@@H]12)c1ccnnn1: 0.0
C(#C[C@@H]1CCN[C@@H]2COCO[C@H]12)c1ccnnn1: 2.3
C(#C[C@@H]1CCN[C@H]2COCO[C@@H]12)c1ccnnn1: 4.2
C(#C[C@@H]1CCN[C@H]2COCO[C@H]12)c1ccnnn1: 5.8